Computed conformers (gas phase, atoms numbered as in the SMILES, hydrogens last, machine-learned potential, ±0.1 kcal/mol)

C#C[C@@H]1NC(=O)[C@H]1[C@@H]1CO1

conformer  shape              energy above the lowest (kcal/mol)
1          C5-C7-C8-C9 139°   0.00
2          C5-C7-C8-C9 -104°  0.76

C#C[C@@H]1NC(=O)[C@@H]1CC(=O)O

conformer  shape                                                                                  energy above the lowest (kcal/mol)
1          C5-C7-C8-C9 -175°; C7-C8-C9-O10 -5°; C8-C9-O11-H18 180°                                0.00
2          C5-C7-C8-C9 -168°; C7-C8-C9-O10 162°; C8-C9-O11-H18 -179°                              1.47
3          C5-C7-C8-C9 80°; C7-C8-C9-O10 132°; C8-C9-O11-H18 1°; hydrogen bond O11-H···O6 1.81 Å  1.67
4          C5-C7-C8-C9 86°; C7-C8-C9-O10 25°; C8-C9-O11-H18 -178°                                 2.07

C#C[C@@H]1NC(=O)[C@H]1CC(=O)O

conformer  shape                                                     energy above the lowest (kcal/mol)
1          C5-C7-C8-C9 48°; C7-C8-C9-O10 9°; C8-C9-O11-H18 -180°     0.00
2          C5-C7-C8-C9 171°; C7-C8-C9-O10 -6°; C8-C9-O11-H18 179°    0.26
3          C5-C7-C8-C9 168°; C7-C8-C9-O10 -95°; C8-C9-O11-H18 -177°  0.95
4          C5-C7-C8-C9 -81°; C7-C8-C9-O10 -30°; C8-C9-O11-H18 179°   1.72

C#C[C@@H]1NC(=O)[C@@H]1Cc1ccccc1

conformer  shape                                energy above the lowest (kcal/mol)
1          C5-C7-C8-C9 177°; C7-C8-C9-C10 108°  0.00
2          C5-C7-C8-C9 90°; C7-C8-C9-C10 122°   0.36
3          C5-C7-C8-C9 87°; C7-C8-C9-C10 -75°   0.44
4          C5-C7-C8-C9 -47°; C7-C8-C9-C10 65°   1.82

C#C[C@@H]1NC(=O)[C@H]1Cc1ccccc1

conformer  shape                               energy above the lowest (kcal/mol)
1          C5-C7-C8-C9 56°; C7-C8-C9-C10 101°  0.00
2          C5-C7-C8-C9 170°; C7-C8-C9-C10 76°  1.04
3          C5-C7-C8-C9 -81°; C7-C8-C9-C10 79°  1.91

C#C[C@@H]1NC(=O)[C@H]1NC(C)=O

conformer  shape                                energy above the lowest (kcal/mol)
1          C5-C7-N8-C9 44°; C7-N8-C9-C10 -172°  0.00
2          C5-C7-N8-C9 45°; C7-N8-C9-C10 -176°  0.08
3          C5-C7-N8-C9 179°; C7-N8-C9-C10 171°  0.75
4          C5-C7-N8-C9 170°; C7-N8-C9-C10 177°  0.81
5          C5-C7-N8-C9 -172°; C7-N8-C9-C10 -1°  3.26